## Geometry and vibrations of C=C[C@H](CN)C[C@@H](Br)C=C, C8H14BrN, computed (isolated molecules, Å, at the energy minimum)

Frequencies (harmonic, cm-1): 47, 67, 82, 90, 119, 165, 206, 241, 255, 284, 311, 349, 405, 434, 519, 553, 596, 683, 727, 803, 860, 936, 938, 943, 949, 966, 1010, 1014, 1029, 1038, 1090, 1119, 1142, 1167, 1189, 1200, 1262, 1288, 1312, 1322, 1329, 1344, 1373, 1415, 1426, 1457, 1463, 1476, 1532, 1655, 1688, 1689, 2986, 3035, 3039, 3075, 3087, 3129, 3131, 3148, 3156, 3164, 3241, 3243, 3497, 3587
Zero-point energy: 544.7 kJ/mol
Entropy at 298.15 K (vibrations below 60 cm^-1 counted as 60): 462.1 J/(mol K)
Rotational constants (GHz): 1.176, 0.554, 0.487

24
C8H14BrN
C 1.5098 -1.1836 0.0216
C -1.8899 0.9834 -1.7848
H -0.6060 1.7640 -3.2593
H 1.2772 -1.5745 -0.9695
H -0.0367 -0.0586 -1.8420
H -2.8558 1.0474 -1.2968
C -1.5666 1.8245 -2.7653
H -0.2282 1.0533 0.3327
C -0.6943 0.0729 0.2119
Br -1.7748 -1.8221 -1.6665
C 0.2128 0.3368 2.9741
C 0.2104 -0.9972 0.8115
C -0.9629 -0.0616 -1.2748
H 2.1099 -1.9478 0.5300
H 1.1129 -1.5244 2.7373
C 0.5384 -0.7381 2.2559
H 0.5061 0.4159 4.0109
H -0.3601 1.1553 2.5619
H -0.3139 -1.9562 0.7657
H -1.6456 0.0893 0.7482
N 2.2005 0.0934 -0.1380
H 2.4404 0.4701 0.7712
H -2.2513 2.5918 -3.0949
H 3.0677 -0.0339 -0.6411